Reaction energies (computed, gas phase, 298.15 K, ±4 kJ/mol):

reaction: type | heat of reaction (kJ/mol) | Gibbs energy of reaction (kJ/mol)
- CC(=O)NC(OC=Cc1cccs1)C(Br)CBr ⇌ C=CC(NC(C)=O)OC=Cc1cccs1 + bromine (BrBr): reverse of the addition of bromine to the C=C bond | 118 | 67
- C=CC(NC(C)=O)OCC(O)c1cccs1 ⇌ C=CC(NC(C)=O)OC=Cc1cccs1 + water (O): reverse of the addition of water to the C=C bond | 17 | -34
- CC(=O)NC(OC=Cc1cccs1)C(C)Br ⇌ C=CC(NC(C)=O)OC=Cc1cccs1 + hydrogen bromide (Br): reverse of the addition of hydrogen bromide to the C=C bond | 77 | 32
- CC(=O)NC(OC=Cc1cccs1)C(C)O ⇌ C=CC(NC(C)=O)OC=Cc1cccs1 + water (O): reverse of the addition of water to the C=C bond | 59 | 11
- CN(CCl)c1cc2cccc(C(N)=O)c2[nH]1 + hydrogen chloride (Cl) ⇌ CN(C)c1cc2cccc(C(N)=O)c2[nH]1 + chlorine (ClCl): reverse of the chlorination of a saturated carbon | 135 | 131
- CN(C)c1cc2ccc(Cl)c(C(N)=O)c2[nH]1 + hydrogen chloride (Cl) ⇌ CN(C)c1cc2cccc(C(N)=O)c2[nH]1 + chlorine (ClCl): reverse of the chlorination of the aromatic ring | 115 | 112
- CN(C)c1[nH]c2c(C(N)=O)cccc2c1Cl + hydrogen chloride (Cl) ⇌ CN(C)c1cc2cccc(C(N)=O)c2[nH]1 + chlorine (ClCl): reverse of the chlorination of the aromatic ring | 105 | 103
- CN(C)c1cc2cccc(C(=O)O)c2[nH]1 + ammonia (N) ⇌ CN(C)c1cc2cccc(C(N)=O)c2[nH]1 + water (O): reverse of the hydrolysis of the C(=O)-N bond | -2 | -4
- COC(=O)CC(O)CC(N)=O ⇌ COC(=O)CC=CC(N)=O + water (O): reverse of the addition of water to the C=C bond | 62 | 16
- COC(=O)C(Cl)C=CC(N)=O + hydrogen chloride (Cl) ⇌ COC(=O)CC=CC(N)=O + chlorine (ClCl): reverse of the chlorination of a saturated carbon | 104 | 104
- CC=CC(N)=O + methyl acetate (COC(C)=O) ⇌ COC(=O)CC=CC(N)=O + methane (C): reverse of the exchange of groups with methane | -3 | 17
- COC(=O)CC(Br)C(Br)C(N)=O ⇌ COC(=O)CC=CC(N)=O + bromine (BrBr): reverse of the addition of bromine to the C=C bond | 111 | 65